**Calculated conformers (isolated molecules, atoms numbered as in the SMILES, hydrogens last, ±0.4 kJ/mol)**

C#C[C@@H]1[C@@H](CO)CCCC[C@@]1(N)OC(=O)c1ccccc1

| conformer | shape | relative energy (kJ/mol) |
| --- | --- | --- |
| 1 | C3-C4-C5-O6 -178°; C4-C5-O6-H27 72°; C10-C11-N12-H36 179°; C10-C11-O13-C14 -72°; C11-O13-C14-O15 3°; hydrogen bond N12-H···O15 2.20 Å | 0.00 |
| 2 | C3-C4-C5-O6 67°; C4-C5-O6-H27 -174°; C10-C11-N12-H36 59°; C10-C11-O13-C14 -75°; C11-O13-C14-O15 4°; hydrogen bond N12-H···O15 2.19 Å | 0.89 |
| 3 | C3-C4-C5-O6 59°; C4-C5-O6-H27 -80°; C10-C11-N12-H36 -180°; C10-C11-O13-C14 -68°; C11-O13-C14-O15 3°; hydrogen bond N12-H···O15 2.26 Å | 1.82 |
| 4 | C3-C4-C5-O6 -63°; C4-C5-O6-H27 174°; C10-C11-N12-H36 -180°; C10-C11-O13-C14 -73°; C11-O13-C14-O15 6°; hydrogen bond N12-H···O15 2.20 Å | 8.69 |
| 5 | C3-C4-C5-O6 61°; C4-C5-O6-H27 68°; C10-C11-N12-H36 170°; C10-C11-O13-C14 64°; C11-O13-C14-O15 -4° | 10.00 |

C#C[C@@H]1[C@H](CO)CCCC[C@@]1(N)OC(=O)c1ccccc1

| conformer | shape | relative energy (kJ/mol) |
| --- | --- | --- |
| 1 | C3-C4-C5-O6 -73°; C4-C5-O6-H27 68°; C10-C11-N12-H36 179°; C10-C11-O13-C14 -70°; C11-O13-C14-O15 2°; hydrogen bond O6-H···N12 1.94 Å; hydrogen bond N12-H···O15 2.20 Å | 0.00 |
| 2 | C3-C4-C5-O6 54°; C4-C5-O6-H27 -76°; C10-C11-N12-H36 53°; C10-C11-O13-C14 -70°; C11-O13-C14-O15 3°; hydrogen bond O6-H···N12 2.06 Å; hydrogen bond N12-H···O15 2.22 Å | 7.61 |
| 3 | C3-C4-C5-O6 61°; C4-C5-O6-H27 -172°; C10-C11-N12-H36 63°; C10-C11-O13-C14 -65°; C11-O13-C14-O15 -1°; hydrogen bond N12-H···O15 2.23 Å | 11.15 |
| 4 | C3-C4-C5-O6 -74°; C4-C5-O6-H27 74°; C10-C11-N12-H36 173°; C10-C11-O13-C14 63°; C11-O13-C14-O15 -2°; hydrogen bond O6-H···N12 1.92 Å | 12.66 |

C#C[C@@H]1[C@@H](CO)N[C@@H]2[C@H]3CCCC[C@H]3CN[C@]12[Si](C)(C)C

| conformer | shape | relative energy (kJ/mol) |
| --- | --- | --- |
| 1 | C3-C4-C5-O6 179°; C4-C5-O6-H27 -39°; N16-C17-Si18-C19 -65° | 0.00 |
| 2 | C3-C4-C5-O6 -51°; C4-C5-O6-H27 -32°; N16-C17-Si18-C19 -63° | 10.64 |
| 3 | C3-C4-C5-O6 60°; C4-C5-O6-H27 176°; N16-C17-Si18-C19 178°; hydrogen bond N7-H···O6 2.29 Å | 11.38 |

C#C[C@@H]1[C@@H](CO)N[C@H]2[C@@H]3CCCC[C@H]3CN[C@]12[Si](C)(C)C

| conformer | shape | relative energy (kJ/mol) |
| --- | --- | --- |
| 1 | C3-C4-C5-O6 -175°; C4-C5-O6-H27 -172°; N16-C17-Si18-C19 -39°; N7 on C8 equatorial; C10 on C9 equatorial; C13 on C14 equatorial; Si18 on C17 axial; C3 on C17 equatorial; C8 on C9 equatorial; C15 on C14 equatorial | 0.00 |
| 2 | C3-C4-C5-O6 -178°; C4-C5-O6-H27 -36°; N16-C17-Si18-C19 171°; N7 on C8 equatorial; C10 on C9 equatorial; C13 on C14 equatorial; Si18 on C17 axial; C3 on C17 equatorial; C8 on C9 equatorial; C15 on C14 equatorial | 2.63 |
| 3 | C3-C4-C5-O6 -176°; C4-C5-O6-H27 -172°; N16-C17-Si18-C19 -61°; N7 on C8 equatorial; C10 on C9 equatorial; C13 on C14 equatorial; Si18 on C17 axial; C3 on C17 equatorial; C8 on C9 equatorial; C15 on C14 equatorial | 3.18 |
| 4 | C3-C4-C5-O6 -58°; C4-C5-O6-H27 -55°; N16-C17-Si18-C19 52°; N7 on C8 equatorial; C10 on C9 equatorial; C13 on C14 equatorial; Si18 on C17 axial; C3 on C17 equatorial; C8 on C9 equatorial; C15 on C14 equatorial | 6.54 |
| 5 | C3-C4-C5-O6 -65°; C4-C5-O6-H27 176°; N16-C17-Si18-C19 55°; N7 on C8 equatorial; C10 on C9 equatorial; C13 on C14 equatorial; Si18 on C17 axial; C3 on C17 equatorial; C8 on C9 equatorial; C15 on C14 equatorial | 9.00 |